Geometry (calculated, isolated molecules, Å, at the energy minimum)

17
C4H9O2PS
C 0.3732 -0.2928 -2.3992
O 1.6994 -1.7118 -0.6084
H 1.2320 -0.3105 -3.0662
H 1.3753 1.5681 1.5587
H -0.5526 -0.3056 -2.9723
H -0.7253 -0.9776 2.1364
H 0.6702 -0.7216 1.0740
C -0.6979 0.9375 1.2047
C -0.4020 -0.5328 1.1942
S 0.4664 -1.8113 -1.4388
C 0.3619 1.9214 1.4178
H 0.1233 2.8881 1.8409
O -0.1723 1.6936 0.1078
H -1.1692 -2.7129 0.3868
H 0.4149 0.5676 -1.7354
H -1.7112 1.2208 1.4681
P -1.2863 -1.4203 -0.1690

Structure: C[S@@](=O)[P@H]C[C@H]1CO1

18
C4H9O3PS
H 0.1920 -0.0229 1.2915
C -2.7400 -0.3517 1.7675
C 0.6763 -1.1481 -0.8875
H -2.1174 0.3778 2.2818
O -2.0019 0.7247 -0.5383
O 2.4921 2.0702 -0.8938
C 1.0461 0.2586 -1.3335
H 1.5655 -1.7763 -0.8439
H -0.0043 -1.6032 -1.6098
C 2.1585 0.8271 -0.5014
H 1.3822 0.2638 -2.3723
S -2.1006 -0.6172 0.1041
H 0.1876 0.9287 -1.2769
P -0.1456 -1.2899 0.7670
H -2.7607 -1.3004 2.3004
H -3.7479 0.0375 1.6466
O 2.7097 0.2651 0.4117
H 3.2085 2.3562 -0.3133

Structure: C[S@@](=O)[P@@H]CCC(=O)O